Tautomers (calculated, isolated molecules, 298.15 K, from a machine-learned potential, ±2 kJ/mol):

tautomer A                     tautomer B                     ΔH (A to B) (kJ/mol)  ΔG (A to B) (kJ/mol)
CC(=O)OCCCCCS(C)(=O)=O         C=C(O)OCCCCCS(C)(=O)=O         114                   111
O=C1CCC(C2CCC2)N1              OC1=NC(C2CCC2)CC1              48                    49
O=C1CCC(C2CCC2)N1              OC1=CCC(C2CCC2)N1              112                   112
NC(=O)N1CCC(CO)CC1=O           N=C(O)N1CCC(CO)C=C1O           160                   160
NC(=O)N1CCC(CO)CC1=O           N=C(O)N1CCC(CO)CC1=O           56                    55
NC(=O)N1CCC(CO)CC1=O           NC(=O)N1CCC(CO)C=C1O           82                    82
COC(Cc1ccc(C#N)cc1)(OC)C(C)=O  C=C(O)C(Cc1ccc(C#N)cc1)(OC)OC  43                    47